Computed conformers of Cc1c(C#N)ccc(CN)c1/C=N/O/C=N\[C@@H]1CCCN1 (gas phase, atoms numbered as in the SMILES, hydrogens last, from a machine-learned potential, ±0.004 eV):

| conformer | shape | relative energy (eV) |
| --- | --- | --- |
| 1 | C7-C8-C9-N10 87°; C8-C9-N10-H29 73°; C8-C11-C12-N13 40°; C12-N13-O14-C15 179°; N13-O14-C15-N16 -175° | 0.000 |
| 2 | C7-C8-C9-N10 -110°; C8-C9-N10-H29 179°; C8-C11-C12-N13 144°; C12-N13-O14-C15 -180°; N13-O14-C15-N16 178° | 0.027 |
| 3 | C7-C8-C9-N10 -87°; C8-C9-N10-H29 171°; C8-C11-C12-N13 -41°; C12-N13-O14-C15 179°; N13-O14-C15-N16 177° | 0.050 |
| 4 | C7-C8-C9-N10 4°; C8-C9-N10-H29 -62°; C8-C11-C12-N13 141°; C12-N13-O14-C15 177°; N13-O14-C15-N16 -178° | 0.064 |
| 5 | C7-C8-C9-N10 -109°; C8-C9-N10-H29 61°; C8-C11-C12-N13 147°; C12-N13-O14-C15 179°; N13-O14-C15-N16 178° | 0.102 |